Heats of reaction (calculated, gas phase, 298.15 K, ±0.02 eV)

reaction,type,reaction enthalpy (eV),Gibbs energy of reaction (eV)
CSCOCC(N)=O + ClCl = NC(=O)COCSCCl + Cl,chlorination of a saturated carbon,-1.183,-1.138
CSCOCC(N)=O + C = CC(N)=O + COCSC,exchange of groups with methane,0.225,0.076
CSCOCC(N)=O + C = CCOCSC + NC=O,exchange of groups with methane,0.344,0.233
CSCOCC(N)=O + O = CSCOCC(=O)O + N,hydrolysis of the C(=O)-N bond,0.139,0.152